## Computed conformers (gas phase, atoms numbered as in the SMILES, hydrogens last, ±0.4 kJ/mol)

### CCOc1ccc(/C=C/[C@]2(Cl)CCO[C@H]2OC)[nH]1

conformer: shape | relative energy (kJ/mol)
1: C1-C2-O3-C4 179°; C2-O3-C4-C5 2°; C6-C7-C8-C9 176°; C8-C9-C10-Cl11 -136°; O14-C15-O16-C17 -67° | 0.00
2: C1-C2-O3-C4 79°; C2-O3-C4-C5 5°; C6-C7-C8-C9 -176°; C8-C9-C10-Cl11 121°; O14-C15-O16-C17 -68° | 3.63
3: C1-C2-O3-C4 -78°; C2-O3-C4-C5 -5°; C6-C7-C8-C9 176°; C8-C9-C10-Cl11 -137°; O14-C15-O16-C17 -67° | 3.73
4: C1-C2-O3-C4 180°; C2-O3-C4-C5 1°; C6-C7-C8-C9 4°; C8-C9-C10-Cl11 6°; O14-C15-O16-C17 -67° | 5.65
5: C1-C2-O3-C4 178°; C2-O3-C4-C5 1°; C6-C7-C8-C9 -13°; C8-C9-C10-Cl11 113°; O14-C15-O16-C17 -67° | 8.30

### CCOc1ccc(/C=C\[C@]2(Cl)CCO[C@@H]2OC)[nH]1

1: C1-C2-O3-C4 -178°; C2-O3-C4-C5 -2°; C6-C7-C8-C9 -159°; C8-C9-C10-Cl11 -74°; O14-C15-O16-C17 70° | 0.00
2: C1-C2-O3-C4 78°; C2-O3-C4-C5 5°; C6-C7-C8-C9 161°; C8-C9-C10-Cl11 73°; O14-C15-O16-C17 65° | 1.88
3: C1-C2-O3-C4 -78°; C2-O3-C4-C5 -6°; C6-C7-C8-C9 -160°; C8-C9-C10-Cl11 -74°; O14-C15-O16-C17 69° | 3.82
4: C1-C2-O3-C4 -178°; C2-O3-C4-C5 1°; C6-C7-C8-C9 47°; C8-C9-C10-Cl11 -91°; O14-C15-O16-C17 75° | 8.64
5: C1-C2-O3-C4 180°; C2-O3-C4-C5 -1°; C6-C7-C8-C9 -32°; C8-C9-C10-Cl11 81°; O14-C15-O16-C17 64° | 9.40

### C=CCc1ccc(-c2ccc(OC)cc2)cc1

1: C1-C2-C3-C4 1°; C2-C3-C4-C5 -94°; C6-C7-C8-C9 -38°; C10-C11-O12-C13 1° | 0.00
2: C1-C2-C3-C4 -1°; C2-C3-C4-C5 -84°; C6-C7-C8-C9 -141°; C10-C11-O12-C13 179° | 0.04
3: C1-C2-C3-C4 -119°; C2-C3-C4-C5 53°; C6-C7-C8-C9 -142°; C10-C11-O12-C13 1° | 0.43
4: C1-C2-C3-C4 120°; C2-C3-C4-C5 123°; C6-C7-C8-C9 -39°; C10-C11-O12-C13 178° | 0.44
5: C1-C2-C3-C4 120°; C2-C3-C4-C5 -67°; C6-C7-C8-C9 -143°; C10-C11-O12-C13 -1° | 0.52

### COC(Cc1ccccc1)(OC)c1ccccc1

1: C1-O2-C3-C4 -175°; O2-C3-C4-C5 -67°; C3-C4-C5-C6 -99°; O2-C3-O11-C12 -60°; O2-C3-C13-C14 34° | 0.00
2: C1-O2-C3-C4 -178°; O2-C3-C4-C5 -171°; C3-C4-C5-C6 -77°; O2-C3-O11-C12 -55°; O2-C3-C13-C14 -143° | 0.41
3: C1-O2-C3-C4 -68°; O2-C3-C4-C5 66°; C3-C4-C5-C6 -114°; O2-C3-O11-C12 56°; O2-C3-C13-C14 18° | 10.35
4: C1-O2-C3-C4 171°; O2-C3-C4-C5 -177°; C3-C4-C5-C6 -82°; O2-C3-O11-C12 64°; O2-C3-C13-C14 -153° | 17.82

### CS[C@](N)(C#N)C[SiH3]

1: C1-S2-C3-N4 63°; S2-C3-N4-H12 -65°; S2-C3-C7-Si8 -172° | 0.00
2: C1-S2-C3-N4 178°; S2-C3-N4-H12 -57°; S2-C3-C7-Si8 -50° | 1.95
3: C1-S2-C3-N4 175°; S2-C3-N4-H12 -56°; S2-C3-C7-Si8 -170° | 2.68
4: C1-S2-C3-N4 61°; S2-C3-N4-H12 -65°; S2-C3-C7-Si8 -59° | 3.35
5: C1-S2-C3-N4 -64°; S2-C3-N4-H12 179°; S2-C3-C7-Si8 48° | 4.80

18
CS[C@](N)(C#N)C[SiH3] conformer 1, 0.00 kJ/mol
C -0.3521 0.6050 -2.8338
S 0.9801 0.6139 -1.6238
C 0.0689 0.0988 -0.1091
N -0.5078 -1.2308 -0.1432
C -1.0314 1.0564 0.0888
N -1.9034 1.8098 0.1912
C 1.0709 0.1853 1.0451
Si 0.4018 -0.5249 2.6616
H 0.0855 0.9436 -3.7694
H -1.1415 1.2943 -2.5405
H -0.7523 -0.3962 -2.9802
H -1.2308 -1.3037 -0.8469
H 0.2167 -1.9022 -0.3679
H 1.9648 -0.3752 0.7569
H 1.3796 1.2217 1.1820
H 0.4723 -1.9960 2.6553
H 1.2623 -0.0219 3.7515
H -0.9836 -0.0779 2.8823

18
CS[C@](N)(C#N)C[SiH3] conformer 2, 1.95 kJ/mol
C -0.6760 -1.2729 1.8328
S 0.8436 -0.4281 1.3610
C 0.2090 0.8945 0.2427
N 1.3132 1.7209 -0.1924
C -0.7228 1.7268 1.0224
N -1.4911 2.3236 1.6489
C -0.5190 0.3100 -0.9707
Si 0.4202 -1.0398 -1.8921
H -1.3936 -0.5605 2.2361
H -1.1040 -1.8192 0.9955
H -0.4027 -1.9783 2.6135
H 1.7997 2.1163 0.6025
H 1.9734 1.1595 -0.7166
H -0.7468 1.1353 -1.6484
H -1.4760 -0.1083 -0.6534
H 0.2660 -2.3468 -1.2298
H 1.8552 -0.7073 -2.0006
H -0.1483 -1.1256 -3.2514

18
CS[C@](N)(C#N)C[SiH3] conformer 3, 2.68 kJ/mol
C -2.5596 -0.3746 0.8763
S -1.8008 -0.8910 -0.6728
C -0.0170 -0.5542 -0.3512
N 0.7655 -1.0247 -1.4760
C 0.3635 -1.3228 0.8463
N 0.6042 -1.9003 1.8195
C 0.2704 0.9303 -0.1257
Si 2.1154 1.3393 -0.1029
H -2.1321 -0.9258 1.7116
H -2.4576 0.6965 1.0313
H -3.6154 -0.6207 0.7924
H 0.5962 -2.0073 -1.6518
H 0.5019 -0.5084 -2.3068
H -0.1897 1.2586 0.8066
H -0.2124 1.4892 -0.9310
H 2.8543 0.3377 0.6832
H 2.2651 2.6677 0.5252
H 2.6482 1.4105 -1.4742

18
CS[C@](N)(C#N)C[SiH3] conformer 4, 3.35 kJ/mol
C -1.4571 -1.5071 1.6338
S 0.0485 -0.5575 1.3763
C -0.0144 -0.3296 -0.4538
N -1.1576 0.3982 -0.9602
C -0.0450 -1.6716 -1.0595
N -0.0949 -2.7392 -1.5025
C 1.2803 0.3947 -0.8406
Si 1.5731 2.0704 -0.0238
H -2.3412 -0.9327 1.3659
H -1.4210 -2.4401 1.0753
H -1.4968 -1.7297 2.6968
H -2.0169 -0.1087 -0.7957
H -1.2265 1.2949 -0.4955
H 1.2572 0.5381 -1.9220
H 2.1325 -0.2483 -0.6139
H 0.3304 2.8688 -0.0140
H 2.5888 2.7797 -0.8236
H 2.0608 1.9198 1.3569

### CS(=O)(=O)[C@H](CN)COc1ccccc1

1: C1-S2-C5-C6 -176°; S2-C5-C6-N7 164°; C5-C6-N7-H22 163°; S2-C5-C8-O9 -76°; C5-C8-O9-C10 -74° | 0.00
2: C1-S2-C5-C6 66°; S2-C5-C6-N7 178°; C5-C6-N7-H22 -160°; S2-C5-C8-O9 81°; C5-C8-O9-C10 179° | 2.07
3: C1-S2-C5-C6 66°; S2-C5-C6-N7 -82°; C5-C6-N7-H22 -79°; S2-C5-C8-O9 -180°; C5-C8-O9-C10 179° | 2.93
4: C1-S2-C5-C6 -169°; S2-C5-C6-N7 173°; C5-C6-N7-H22 -138°; S2-C5-C8-O9 -73°; C5-C8-O9-C10 -75° | 4.12
5: C1-S2-C5-C6 -69°; S2-C5-C6-N7 -74°; C5-C6-N7-H22 52°; S2-C5-C8-O9 179°; C5-C8-O9-C10 -178°; hydrogen bond N7-H···O4 2.27 Å | 4.51